Effects of one substituent, calculated (isolated molecules, 298.15 K, from a machine-learned potential, ±2 kJ/mol):

**Bond dissociation enthalpy**

substituent: molecule, product, bond dissociation enthalpy (kJ/mol)
dimethylamino: CN(C)N1CCC(C(C)(C)C)CC1, CN(C)N1[CH]CC(C(C)(C)C)CC1 + [H], 385.6
trifluoromethyl: CC(C)(C)C1CCN(C(F)(F)F)CC1, CC(C)(C)C1C[CH]N(C(F)(F)F)CC1 + [H], 398.3
carbamoyl: CC(C)(C)C1CCN(C(N)=O)CC1, CC(C)(C)C1C[CH]N(C(N)=O)CC1 + [H], 382.4
H: CC(C)(C)C1CCNCC1, CC(C)(C)C1C[CH]NCC1 + [H], 381.7
ethyl: CCN1CCC(C(C)(C)C)CC1, CCN1[CH]CC(C(C)(C)C)CC1 + [H], 385.3
isopropyl: CC(C)N1CCC(C(C)(C)C)CC1, CC(C)N1[CH]CC(C(C)(C)C)CC1 + [H], 381.0
aminomethyl: CC(C)(C)C1CCN(CN)CC1, CC(C)(C)C1C[CH]N(CN)CC1 + [H], 383.0
benzyl: CC(C)(C)C1CCN(Cc2ccccc2)CC1, CC(C)(C)C1C[CH]N(Cc2ccccc2)CC1 + [H], 386.0
vinyl: C=CN1CCC(C(C)(C)C)CC1, C=CN1[CH]CC(C(C)(C)C)CC1 + [H], 381.3
formyl: CC(C)(C)C1CCN(C=O)CC1, CC(C)(C)C1C[CH]N(C=O)CC1 + [H], 391.0
fluoro: CC(C)(C)C1CCN(F)CC1, CC(C)(C)C1C[CH]N(F)CC1 + [H], 402.4
methylthio: CSN1CCC(C(C)(C)C)CC1, CSN1[CH]CC(C(C)(C)C)CC1 + [H], 388.3

cyanomethyl: N#CCc1ccc(C#N)cc1, N#CCc1[c]cc(C#N)cc1 + [H], 476.1
4-methoxyphenyl: COc1ccc(-c2ccc(C#N)cc2)cc1, COc1ccc(-c2[c]cc(C#N)cc2)cc1 + [H], 472.8
nitroamino: N#Cc1ccc(N[N+](=O)[O-])cc1, N#Cc1c[c]c(N[N+](=O)[O-])cc1 + [H], 478.0
oxiranyl: (4-cyanophenyl)oxirane (N#Cc1ccc(C2CO2)cc1), N#Cc1c[c]c(C2CO2)cc1 + [H], 479.4
hydroxymethyl: N#Cc1ccc(CO)cc1, N#Cc1c[c]c(CO)cc1 + [H], 473.2
acetoxy: CC(=O)Oc1ccc(C#N)cc1, CC(=O)Oc1[c]cc(C#N)cc1 + [H], 475.5
2-hydroxyethyl: N#Cc1ccc(CCO)cc1, N#Cc1c[c]c(CCO)cc1 + [H], 474.8
carboxy: N#Cc1ccc(C(=O)O)cc1, N#Cc1c[c]c(C(=O)O)cc1 + [H], 484.0
hydroxy: N#Cc1ccc(O)cc1, N#Cc1c[c]c(O)cc1 + [H], 476.9
methoxycarbonyl: COC(=O)c1ccc(C#N)cc1, COC(=O)c1[c]cc(C#N)cc1 + [H], 478.6
methoxy: COc1ccc(C#N)cc1, COc1[c]cc(C#N)cc1 + [H], 473.7
cyclobutyl: (4-cyanophenyl)cyclobutane (N#Cc1ccc(C2CCC2)cc1), N#Cc1c[c]c(C2CCC2)cc1 + [H], 471.4

**Proton affinity**

substituent: molecule, product, proton affinity (kJ/mol)
carboxy: NC(=O)c1cc(C(=O)O)[nH]n1, NC(=O)c1cc(C(=O)O)[nH][nH+]1, 861.6
hydroxymethyl: NC(=O)c1cc(CO)[nH]n1, NC(=O)c1cc(CO)[nH][nH+]1, 908.3
methylthio: CSc1cc(C(N)=O)n[nH]1, CSc1cc(C(N)=O)[nH+][nH]1, 899.5
amino: NC(=O)c1cc(N)[nH]n1, NC(=O)c1cc(N)[nH][nH+]1, 916.3
trifluoromethyl: NC(=O)c1cc(C(F)(F)F)[nH]n1, NC(=O)c1cc(C(F)(F)F)[nH][nH+]1, 845.2
formyl: NC(=O)c1cc(C=O)[nH]n1, NC(=O)c1cc(C=O)[nH][nH+]1, 852.9
methoxycarbonyl: COC(=O)c1cc(C(N)=O)n[nH]1, COC(=O)c1cc(C(N)=O)[nH+][nH]1, 874.2
methoxy: COc1cc(C(N)=O)n[nH]1, COc1cc(C(N)=O)[nH+][nH]1, 895.2
methylsulfonyl: CS(=O)(=O)c1cc(C(N)=O)n[nH]1, CS(=O)(=O)c1cc(C(N)=O)[nH+][nH]1, 851.6
dimethylamino: CN(C)c1cc(C(N)=O)n[nH]1, CN(C)c1cc(C(N)=O)[nH+][nH]1, 936.8
acetamido: CC(=O)Nc1cc(C(N)=O)n[nH]1, CC(=O)Nc1cc(C(N)=O)[nH+][nH]1, 917.6
chloro: NC(=O)c1cc(Cl)[nH]n1, NC(=O)c1cc(Cl)[nH][nH+]1, 866.9